Reaction enthalpies from bond strengths (computed, gas phase, 298.15 K, bond dissociation enthalpies in kJ/mol, machine-learned potential, ±2 kJ/mol):

CC(=O)OC1CCC(C(=O)O)CC1 + N (ammonia) → CC(N)=O (acetamide) + O=C(O)C1CCC(O)CC1; broken C-O in CC(=O)OC1CCC(C(=O)O)CC1 422.1, N-H in N (ammonia) 448.6; formed C-N in CC(N)=O (acetamide) 410.2, O-H in O=C(O)C1CCC(O)CC1 443.8; ΔH 870.7 - 854.0 = 16.7 kJ/mol

CC(=O)OC1CCC(F)CC1 + Br (hydrogen bromide) → CC(=O)Br + OC1CCC(F)CC1; broken C-O in CC(=O)OC1CCC(F)CC1 420.8, Br-H in Br (hydrogen bromide) 364.7; formed C-Br in CC(=O)Br 290.0, O-H in OC1CCC(F)CC1 442.7; ΔH 785.5 - 732.7 = 52.8 kJ/mol

CC(=O)OC1CCC([N+](=O)[O-])CC1 + O (water) → CC(=O)OO (peracetic acid) + O=[N+]([O-])C1CCCCC1 (nitrocyclohexane); broken O-C in CC(=O)OC1CCC([N+](=O)[O-])CC1 378.7, O-H in O (water) 496.4; formed O-O in CC(=O)OO (peracetic acid) 191.6, C-H in O=[N+]([O-])C1CCCCC1 (nitrocyclohexane) 416.4; ΔH 875.1 - 608.0 = 267.1 kJ/mol

CC(C)C1CCC(C2CC2)CC1 + Br (hydrogen bromide) → CC(C)Br + C1CCC(C2CC2)CC1 (cyclopropylcyclohexane); broken C-C in CC(C)C1CCC(C2CC2)CC1 357.8, Br-H in Br (hydrogen bromide) 364.7; formed C-Br in CC(C)Br 297.8, C-H in C1CCC(C2CC2)CC1 (cyclopropylcyclohexane) 414.4; ΔH 722.5 - 712.2 = 10.3 kJ/mol

CC(C)C1CCC(C=O)CC1 + N (ammonia) → NC1CCC(C=O)CC1 + CCC (propane); broken C-C in CC(C)C1CCC(C=O)CC1 358.1, N-H in N (ammonia) 448.6; formed C-N in NC1CCC(C=O)CC1 363.5, C-H in CCC (propane) 411.8; ΔH 806.7 - 775.3 = 31.4 kJ/mol

CC(C)C1CCC(N)CC1 + BrBr (bromine) → CC(C)C1CCC(Br)CC1 + NBr; broken C-N in CC(C)C1CCC(N)CC1 363.5, Br-Br in BrBr (bromine) 192.5; formed C-Br in CC(C)C1CCC(Br)CC1 303.7, N-Br in NBr 217.8; ΔH 556.0 - 521.5 = 34.5 kJ/mol